Calculated positions (Å), a relaxed molecule. Atoms in no particular order

19
C8H6N2O3
C -2.698 1.534 -0.952
H 1.618 -1.065 -1.680
H -3.516 2.051 -0.490
C 0.289 -0.179 -0.174
H 3.094 -1.799 0.486
C -0.814 0.425 -0.876
H -0.287 0.297 1.816
N 1.815 -0.876 2.951
C -2.377 1.249 -2.237
C 1.499 -0.779 1.573
H -2.943 1.520 -3.109
H -0.585 0.130 -3.020
O -1.754 1.038 -0.104
N 0.366 -0.135 1.185
O 1.026 -0.356 3.741
C 2.171 -1.250 0.467
C 1.398 -0.868 -0.646
C -1.145 0.524 -2.192
O 2.842 -1.462 3.261

Bonds of each atom but hydrogen, with their lengths:
C1: H3 1.072, C9 1.355, O13 1.362
C4: C6 1.440, N14 1.362, C17 1.388
C6: C4 1.440, O13 1.362, C18 1.361
N8: C10 1.417, O15 1.232, O19 1.222
C9: C1 1.355, H11 1.074, C18 1.430
C10: N8 1.417, N14 1.360, C16 1.377
O13: C1 1.362, C6 1.362
N14: C4 1.362, H7 1.006, C10 1.360
O15: N8 1.232
C16: H5 1.074, C10 1.377, C17 1.408
C17: H2 1.075, C4 1.388, C16 1.408
C18: C6 1.361, C9 1.430, H12 1.074
O19: N8 1.222

Double bond: N8=O15
Aromatic bonds: C1:C9, C1:O13, C4:N14, C4:C17, C6:O13, C6:C18, C9:C18, C10:N14, C10:C16, C16:C17

SMILES: O=[N+]([O-])c1ccc(-c2ccco2)[nH]1

Atoms in the order of the SMILES: O15, N8, O19, C10, C16, C17, C4, C6, C18, C9, C1, O13, N14